Vibrations (computed, isolated molecules, harmonic)

O=C(/C=C/CCO)CCc1ccccc1, C13H16O2:

Harmonic vibrations (cm^-1): 16, 32, 54, 67, 89, 102, 130, 171, 180, 224, 308, 329, 349, 383, 394, 414, 434, 482, 499, 574, 582, 627, 646, 711, 754, 776, 821, 853, 862, 875, 915, 935, 948, 962, 990, 1008, 1011, 1019, 1025, 1028, 1051, 1088, 1093, 1124, 1144, 1174, 1202, 1204, 1221, 1224, 1231, 1249, 1310, 1322, 1342, 1349, 1361, 1378, 1384, 1390, 1422, 1472, 1480, 1486, 1498, 1517, 1535, 1633, 1653, 1684, 1752, 3014, 3036, 3038, 3048, 3087, 3097, 3110, 3117, 3149, 3167, 3169, 3175, 3188, 3198, 3209, 3790
Zero-point energy: 164.6 kcal/mol
Entropy at 298.15 K (vibrations below 60 cm^-1 counted as 60): 512.4 J/(mol K)
Rotational constants (GHz): 0.697, 0.508, 0.355

O=C(/C=C\CCO)CCc1ccccc1, C13H16O2:

Harmonic vibrations (cm^-1): 17, 34, 50, 66, 109, 122, 140, 170, 215, 243, 315, 352, 363, 398, 410, 461, 487, 496, 545, 567, 628, 639, 691, 710, 759, 771, 788, 821, 858, 871, 911, 931, 941, 970, 986, 1005, 1005, 1014, 1019, 1030, 1051, 1088, 1110, 1121, 1129, 1174, 1199, 1200, 1213, 1234, 1250, 1272, 1273, 1325, 1347, 1356, 1368, 1375, 1386, 1444, 1468, 1476, 1487, 1494, 1495, 1530, 1534, 1633, 1655, 1671, 1732, 3007, 3041, 3043, 3050, 3061, 3093, 3104, 3120, 3144, 3168, 3169, 3172, 3187, 3196, 3208, 3701
Zero-point energy: 165.1 kcal/mol
Entropy at 298.15 K (vibrations below 60 cm^-1 counted as 60): 503.1 J/(mol K)
Rotational constants (GHz): 0.900, 0.411, 0.350